Calculated positions (nm), relaxed molecules. Atoms in the order of the SMILES, hydrogens last

# CC[C@H](Br)CF

Angles: C1–C2–C3 114°, C2–C3–Br4 111°, C2–C3–C5 113°, Br4–C3–C5 106°, C3–C5–F6 109°

C3 [C@H]: H12, Br4, C5 anticlockwise seen from C2

atom x y z
C1 -0.0646 -0.1832 -0.0215
C2 0.0013 -0.0633 0.0448
C3 0.0018 0.0612 -0.0413
Br4 0.1173 0.0382 -0.1974
C5 0.0543 0.1834 0.0304
F6 -0.0302 0.2120 0.1369
H7 -0.0124 -0.2111 -0.1129
H8 -0.1682 -0.1611 -0.0472
H9 -0.0643 -0.2691 0.0454
H10 0.1040 -0.0867 0.0733
H11 -0.0524 -0.0372 0.1363
H12 -0.0970 0.0816 -0.0822
H13 0.1541 0.1649 0.0704
H14 0.0563 0.2701 -0.0352

# N#Cc1ccc([C@H]2C[C@H]2/C=C\S)cc1

Angles: N1–C2–C3 180°, C2–C3–C4 120°, C2–C3–C14 120°, C4–C3–C14 120°, C3–C4–C5 120°, C4–C5–C6 121°, C5–C6–C7 120°, C5–C6–C13 119°, C7–C6–C13 122°, C6–C7–C8 121°, C6–C7–C9 120°, C8–C7–C9 60°, C7–C8–C9 61°, C7–C9–C8 59°, C7–C9–C10 120°, C8–C9–C10 120°, C9–C10–C11 123°, C10–C11–S12 122°, C6–C13–C14 121°, C3–C14–C13 120°

C10=C11 Z: C9 and S12 on the same side

atom x y z
N1 -0.0918 -0.1716 0.5138
C2 -0.0532 -0.1353 0.4108
C3 -0.0052 -0.0904 0.2834
C4 -0.0455 0.0336 0.2332
C5 0.0010 0.0759 0.1097
C6 0.0878 -0.0038 0.0347
C7 0.1368 0.0450 -0.0971
C8 0.1514 -0.0477 -0.2139
C9 0.0404 0.0538 -0.2149
C10 -0.0998 0.0105 -0.1983
C11 -0.2022 0.0960 -0.1900
S12 -0.1779 0.2701 -0.1919
C13 0.1274 -0.1272 0.0860
C14 0.0815 -0.1710 0.2095
H15 -0.1130 0.0952 0.2908
H16 -0.0314 0.1711 0.0697
H17 0.2080 0.1264 -0.0914
H18 0.1216 -0.1505 -0.1992
H19 0.2347 -0.0335 -0.2810
H20 0.0543 0.1405 -0.2783
H21 -0.1209 -0.0954 -0.1908
H22 -0.3038 0.0615 -0.1781
H23 -0.3073 0.3031 -0.1945
H24 0.1948 -0.1896 0.0289
H25 0.1124 -0.2666 0.2492

# CCN(C)/C=C/OC(F)(F)F

Angles: C1–C2–N3 114°, C2–N3–C4 116°, C2–N3–C5 116°, C4–N3–C5 117°, N3–C5–C6 126°, C5–C6–O7 118°, C6–O7–C8 115°, O7–C8–F9 113°, O7–C8–F10 113°, O7–C8–F11 108°, F9–C8–F10 107°, F9–C8–F11 108°, F10–C8–F11 108°

C5=C6 E: N3 and O7 on opposite sides

atom x y z
C1 0.1500 -0.1907 0.1391
C2 0.0135 -0.1322 0.1726
N3 -0.0165 -0.0071 0.1043
C4 0.0635 0.1068 0.1428
C5 -0.0485 -0.0176 -0.0291
C6 -0.0227 0.0730 -0.1242
O7 -0.0651 0.0448 -0.2549
C8 -0.1615 0.1255 -0.3018
F9 -0.1266 0.2546 -0.2982
F10 -0.2756 0.1146 -0.2335
F11 -0.1851 0.0924 -0.4275
H12 0.1586 -0.2099 0.0322
H13 0.1650 -0.2846 0.1921
H14 0.2302 -0.1228 0.1679
H15 0.0055 -0.1136 0.2798
H16 -0.0651 -0.2032 0.1464
H17 0.0791 0.1043 0.2504
H18 0.0106 0.1986 0.1176
H19 0.1613 0.1088 0.0930
H20 -0.1014 -0.1078 -0.0572
H21 0.0308 0.1656 -0.1121

# CC(=O)[C@H]1C[C@H]1/C=C/c1ccc(N)cc1

Angles: C1–C2–O3 122°, C1–C2–C4 116°, O3–C2–C4 122°, C2–C4–C5 119°, C2–C4–C6 118°, C5–C4–C6 59°, C4–C5–C6 62°, C4–C6–C5 59°, C4–C6–C7 121°, C5–C6–C7 121°, C6–C7–C8 123°, C7–C8–C9 126°, C8–C9–C10 120°, C8–C9–C15 123°, C10–C9–C15 117°, C9–C10–C11 122°, C10–C11–C12 120°, C11–C12–N13 121°, C11–C12–C14 119°, N13–C12–C14 121°, C12–C14–C15 121°, C9–C15–C14 121°

C7=C8 E: C6 and C9 on opposite sides

atom x y z
C1 0.2745 -0.2555 0.2374
C2 0.2721 -0.1126 0.1899
O3 0.3169 -0.0804 0.0817
C4 0.2097 -0.0145 0.2824
C5 0.2315 0.1320 0.2583
C6 0.0966 0.0751 0.2284
C7 0.0492 0.0617 0.0898
C8 -0.0804 0.0689 0.0565
C9 -0.1361 0.0566 -0.0783
C10 -0.2717 0.0822 -0.0994
C11 -0.3294 0.0721 -0.2252
C12 -0.2521 0.0350 -0.3351
N13 -0.3074 0.0301 -0.4634
C14 -0.1162 0.0086 -0.3153
C15 -0.0597 0.0190 -0.1895
H16 0.3335 -0.2631 0.3288
H17 0.3169 -0.3194 0.1607
H18 0.1732 -0.2878 0.2615
H19 0.1963 -0.0480 0.3842
H20 0.2936 0.1552 0.1730
H21 0.2425 0.1957 0.3446
H22 0.0191 0.0945 0.3014
H23 0.1250 0.0462 0.0143
H24 -0.1532 0.0863 0.1354
H25 -0.3336 0.1111 -0.0153
H26 -0.4347 0.0933 -0.2384
H27 -0.2597 -0.0324 -0.5263
H28 -0.4067 0.0141 -0.4648
H29 -0.0548 -0.0204 -0.3997
H30 0.0454 -0.0036 -0.1776

# COCCOC(=O)/C=C/C(C)(C)C

Angles: C1–O2–C3 111°, O2–C3–C4 109°, C3–C4–O5 112°, C4–O5–C6 115°, O5–C6–O7 124°, O5–C6–C8 110°, O7–C6–C8 126°, C6–C8–C9 120°, C8–C9–C10 127°, C9–C10–C11 108°, C9–C10–C12 108°, C9–C10–C13 112°, C11–C10–C12 109°, C11–C10–C13 110°, C12–C10–C13 110°

C8=C9 E: C6 and C10 on opposite sides

atom x y z
C1 0.4652 0.1305 -0.1629
O2 0.3955 0.1407 -0.0410
C3 0.3843 0.0154 0.0222
C4 0.3032 0.0315 0.1481
O5 0.1671 0.0662 0.1200
C6 0.0867 -0.0367 0.0871
O7 0.1237 -0.1516 0.0818
C8 -0.0500 0.0118 0.0594
C9 -0.1457 -0.0742 0.0238
C10 -0.2890 -0.0419 -0.0074
C11 -0.3774 -0.1206 0.0898
C12 -0.3181 -0.0886 -0.1504
C13 -0.3192 0.1069 0.0050
H14 0.5673 0.0941 -0.1473
H15 0.4690 0.2298 -0.2066
H16 0.4142 0.0625 -0.2319
H17 0.4835 -0.0231 0.0492
H18 0.3367 -0.0575 -0.0440
H19 0.3060 -0.0607 0.2058
H20 0.3417 0.1143 0.2070
H21 -0.0670 0.1179 0.0694
H22 -0.1179 -0.1791 0.0165
H23 -0.3576 -0.2276 0.0827
H24 -0.4826 -0.1038 0.0667
H25 -0.3593 -0.0894 0.1927
H26 -0.4230 -0.0714 -0.1748
H27 -0.2567 -0.0342 -0.2223
H28 -0.2975 -0.1951 -0.1617
H29 -0.4239 0.1254 -0.0188
H30 -0.3009 0.1427 0.1063
H31 -0.2582 0.1657 -0.0637

# CS(=O)(=O)CC(=S)CN

Angles: C1–S2–O3 108°, C1–S2–O4 108°, C1–S2–C5 104°, O3–S2–O4 120°, O3–S2–C5 107°, O4–S2–C5 108°, S2–C5–C6 113°, C5–C6–S7 121°, C5–C6–C8 117°, S7–C6–C8 121°, C6–C8–N9 113°

atom x y z
C1 -0.1908 0.1126 0.1131
S2 -0.0734 0.1329 -0.0169
O3 -0.1297 0.2202 -0.1153
O4 0.0537 0.1641 0.0427
C5 -0.0611 -0.0294 -0.0913
C6 0.0049 -0.1294 -0.0012
S7 -0.0821 -0.2390 0.0811
C8 0.1557 -0.1220 0.0126
N9 0.2193 -0.0438 -0.0923
H10 -0.1989 0.2106 0.1597
H11 -0.1542 0.0393 0.1842
H12 -0.2859 0.0824 0.0704
H13 0.0004 -0.0113 -0.1797
H14 -0.1617 -0.0595 -0.1187
H15 0.1930 -0.2242 0.0099
H16 0.1753 -0.0839 0.1134
H17 0.2206 0.0540 -0.0667
H18 0.3149 -0.0737 -0.1051

# NCC[C@H](O)C1CCC1

Angles: N1–C2–C3 111°, C2–C3–C4 114°, C3–C4–O5 112°, C3–C4–C6 111°, O5–C4–C6 108°, C4–C6–C7 119°, C4–C6–C9 119°, C7–C6–C9 88°, C6–C7–C8 88°, C7–C8–C9 88°, C6–C9–C8 88°

C4 [C@H]: H16, O5, C6 anticlockwise seen from C3

atom x y z
N1 -0.2140 0.0847 -0.2206
C2 -0.2113 0.1535 -0.0906
C3 -0.1314 0.0733 0.0111
C4 0.0166 0.0602 -0.0236
O5 0.0360 -0.0142 -0.1428
C6 0.0931 -0.0077 0.0878
C7 0.2405 -0.0471 0.0637
C8 0.2147 -0.1753 0.1457
C9 0.0637 -0.1563 0.1190
H10 -0.2550 0.1441 -0.2914
H11 -0.2720 0.0019 -0.2146
H12 -0.3117 0.1731 -0.0516
H13 -0.1630 0.2501 -0.1058
H14 -0.1740 -0.0269 0.0212
H15 -0.1404 0.1221 0.1084
H16 0.0577 0.1615 -0.0368
H17 -0.0339 0.0138 -0.2039
H18 0.0845 0.0524 0.1786
H19 0.3178 0.0214 0.0981
H20 0.2559 -0.0700 -0.0416
H21 0.2382 -0.1602 0.2510
H22 0.2610 -0.2676 0.1117
H23 0.0334 -0.2079 0.0280
H24 -0.0060 -0.1791 0.1994

# NC(=O)C[C@H](Cl)[N+](=O)[O-]

Angles: N1–C2–O3 123°, N1–C2–C4 115°, O3–C2–C4 121°, C2–C4–C5 109°, C4–C5–Cl6 111°, C4–C5–N7 111°, Cl6–C5–N7 107°, C5–N7–O8 116°, C5–N7–O9 117°, O8–N7–O9 126°

C5 [C@H]: H14, Cl6, N7 anticlockwise seen from C4

atom x y z
N1 -0.1167 0.1136 -0.1652
C2 -0.0576 0.0998 -0.0441
O3 -0.0990 0.1531 0.0570
C4 0.0701 0.0176 -0.0428
C5 0.0907 -0.0410 0.0942
Cl6 0.2413 -0.1326 0.1031
N7 -0.0212 -0.1367 0.1297
O8 -0.0360 -0.1607 0.2478
O9 -0.0869 -0.1829 0.0378
H10 -0.2053 0.1607 -0.1680
H11 -0.0928 0.0525 -0.2409
H12 0.0693 -0.0612 -0.1176
H13 0.1540 0.0841 -0.0634
H14 0.0900 0.0335 0.1728